Reaction enthalpies from bond strengths, calculated (gas phase, 298.15 K, bond dissociation enthalpies in kcal/mol, ±0.6 kcal/mol):

CC(=O)OCC(=O)OCc1ccncc1 + methane (C) -> COCc1ccncc1 + CC(=O)OCC=O: ΔH 31.1 kcal/mol
  broken: O-C in CC(=O)OCC(=O)OCc1ccncc1 99.8, C-H in methane (C) 104.7
  formed: O-C in COCc1ccncc1 83.8, C-H in CC(=O)OCC=O 89.6